Enthalpies of isomers (computed, gas phase, 298.15 K, ±0.2 kcal/mol):

C9H7NS

isomer: enthalpy above the lowest of these (kcal/mol)
N#Cc1cccc(/C=C/S)c1: 0.0
N#Cc1cccc(/C=C\S)c1: 0.6

C10H17N5O4S

CC[C@@H]1N[C@@H](S(N)(=O)=O)[C@H](NC(=O)c2ncc[nH]2)CO1: 0.0
CC[C@@H]1N[C@H](S(N)(=O)=O)[C@H](NC(=O)c2ncc[nH]2)CO1: 0.2
CC[C@@H]1N[C@H](S(N)(=O)=O)[C@@H](NC(=O)c2ncc[nH]2)CO1: 1.6
CC[C@@H]1N[C@@H](S(N)(=O)=O)[C@@H](NC(=O)c2ncc[nH]2)CO1: 1.9

C15H29NO2

CC(=O)NCC(C)(C)[C@@H]1CCCC[C@H](CCO)C1: 0.0
CC(=O)NCC(C)(C)[C@@H]1CCCC[C@@H](CCO)C1: 7.8

C11H19OP

C=C[C@@H](C[C@H](C=C)P(C)C)C(C)=O: 0.0
C=C[C@H](C[C@H](C=C)C(C)=O)P(C)C: 0.5

C8H15NO

C1C[C@@H]2CC[C@H]2CNCO1: 0.0
C1C[C@@H]2CC[C@@H]2CNCO1: 2.5

C8H15NO

NC[C@@H]1C=CCC[C@H]1CO: 0.0
NC[C@@H]1C=CCC[C@@H]1CO: 0.3